## Computed geometry (isolated molecules, Å, at the energy minimum)

18
C6H7N3O2
H 2.468 0.787 -0.994
H -1.641 -2.773 0.765
N -2.915 -0.686 -0.396
C -1.450 -0.829 -0.149
C -0.985 -1.975 0.463
H 0.867 -2.844 1.133
C 1.613 2.200 0.397
N 1.191 -1.006 0.270
H 0.636 2.606 0.655
C 1.488 1.182 -0.736
O -3.307 0.334 -0.921
H 1.052 1.654 -1.614
O -3.611 -1.628 -0.038
N -0.704 0.173 -0.546
C 0.612 0.043 -0.326
H 2.257 3.024 0.098
C 0.390 -1.999 0.655
H 2.040 1.735 1.284

Structure: CCc1nccc([N+](=O)[O-])n1

37
C13H21ClOS
C -2.806 0.694 -1.168
H 0.232 -2.642 1.550
C -1.455 -0.488 1.750
H -2.379 -1.057 1.736
H 2.645 1.969 0.231
C -1.895 0.252 -0.514
C -0.174 -1.675 -1.757
H 0.912 0.189 1.381
H 0.413 3.553 -1.174
H 1.966 3.523 0.719
H -1.019 -1.281 -2.317
H 2.003 2.179 1.864
H -0.453 2.409 2.253
H 0.663 -0.986 -1.873
S 0.267 -3.252 -2.517
C 1.855 2.442 0.816
H -0.749 -0.970 2.423
H 2.296 -3.035 -1.251
O 0.877 -3.781 0.036
H -3.597 1.098 -1.749
C -0.862 -0.364 0.333
H 1.452 -1.872 0.513
H -0.638 2.186 -1.546
C -0.580 2.681 1.204
C 0.553 -2.498 0.523
Cl -2.024 -2.809 -0.171
H -1.665 0.504 2.139
C 0.462 0.461 0.423
H 1.161 0.121 -0.342
H 1.111 2.037 -1.742
C 1.451 -3.732 -1.243
C -0.548 -1.786 -0.275
C 0.322 2.467 -1.122
H -0.470 3.764 1.129
H -1.593 2.427 0.897
H 1.797 -4.732 -1.486
C 0.471 2.003 0.328

Structure: C#C[C@](C)(CC(C)(C)C)[C@]1(Cl)COCSC1

32
C15H14ClNO
H 0.505 -2.047 4.750
H 2.237 0.471 -0.498
H -0.381 2.031 -3.499
H 0.319 -0.270 -3.618
C 0.719 -0.300 -2.604
C -1.887 -1.339 -0.018
C 0.909 1.089 -2.068
C -1.242 -1.555 1.327
H -1.423 -0.510 4.552
H -2.828 -0.803 0.099
C 1.212 3.646 -1.002
H -0.108 4.304 -2.554
N -1.033 -0.586 -0.920
H -2.535 -0.199 2.368
C 0.399 3.460 -2.111
H 1.310 -3.275 2.757
H 1.668 -0.831 -2.656
C -1.064 -1.046 3.684
C -0.214 -1.206 -1.804
H 0.191 -2.959 0.570
O -0.225 -2.410 -1.997
H -0.856 0.383 -0.716
C 1.880 2.577 -0.417
Cl 1.401 5.233 -0.339
C 0.018 -1.908 3.795
C -1.690 -0.871 2.452
C 0.472 -2.598 2.673
C 0.252 2.180 -2.635
H -2.088 -2.290 -0.505
C -0.154 -2.424 1.445
H 2.510 2.743 0.444
C 1.723 1.307 -0.955

Structure: O=C(Cc1ccc(Cl)cc1)NCc1ccccc1

31
C12H17NO
C 0.919 2.090 1.041
C 0.127 3.137 0.579
H 1.505 -1.387 -2.276
H 1.986 2.093 0.860
C 1.024 -1.335 1.182
H -2.893 2.033 1.641
C -1.247 3.119 0.788
H 1.205 -2.822 -1.272
H 1.540 -2.221 1.568
O 2.602 -0.347 -0.314
H 0.877 -0.488 3.146
C 1.629 -1.056 -0.177
H -2.113 -2.297 -2.423
C -1.031 1.010 1.931
C -0.766 -0.175 -1.688
C -1.825 2.052 1.469
H -0.350 0.471 -0.915
C 1.184 -0.164 2.151
H -1.847 -0.050 -1.685
H 0.584 3.963 0.052
H -1.486 0.179 2.457
H -0.660 -2.203 -3.438
H -0.809 -3.470 -2.200
C 0.998 -1.752 -1.372
H -0.024 -1.604 1.054
H -0.375 0.154 -2.662
C 0.350 1.013 1.720
C -1.032 -2.428 -2.426
H -1.863 3.931 0.427
H 2.233 0.122 2.201
N -0.441 -1.568 -1.416

Structure: CN(C)CC(=O)CCc1ccccc1

11
C3H5FO2
C 0.901 0.756 -0.981
H -0.448 -1.460 -1.013
C -0.694 -0.932 -0.095
O -0.354 -1.792 0.978
H 0.339 1.862 1.083
H 1.159 0.218 -1.875
F 1.523 1.950 -0.839
C 0.056 0.352 -0.040
H -1.766 -0.719 -0.094
H -0.505 -1.307 1.793
O -0.210 1.072 1.085

Structure: OC/C(O)=C/F